Bonds broken and formed (computed, gas phase, 298.15 K, bond dissociation enthalpies in kJ/mol, machine-learned potential, ±1.8 kJ/mol):

CC(C)CC=CN + [H][H] -> CCCC=CN + C
Broken: C-C in CC(C)CC=CN 372, H-H in [H][H] 435
Formed: C-H in CCCC=CN 414, C-H in C 438
ΔH = 807 - 852 = -45 kJ/mol